# Reaction enthalpies from bond strengths (computed, gas phase, 298.15 K, bond dissociation enthalpies in kJ/mol, machine-learned potential, ±2 kJ/mol)

COC(=O)C1CC(N)OC1=O + hydrogen, [H][H] -> COC(=O)C1CCOC1=O + ammonia, N; broken C-N in COC(=O)C1CC(N)OC1=O 390, H-H in hydrogen, [H][H] 435; formed C-H in COC(=O)C1CCOC1=O 408, N-H in ammonia, N 449; ΔH 825 - 857 = -32 kJ/mol

O=Cc1ncc(C(F)(F)F)cn1 + water, O -> Oc1ncc(C(F)(F)F)cn1 + formaldehyde, C=O; broken C-C in O=Cc1ncc(C(F)(F)F)cn1 381, O-H in water, O 496; formed C-O in Oc1ncc(C(F)(F)F)cn1 499, C-H in formaldehyde, C=O 368; ΔH 877 - 867 = 10 kJ/mol